**Geometry, computed (gas phase, Å, at the energy minimum)**

**O=C(C1CCCC1)[C@]1(CN[C@@H]2CCS2)COC[C@H]1O, C14H23NO3S**

42
C14H23NO3S
H -2.162 0.251 -3.790
C -0.934 0.531 -1.238
S 1.019 2.679 1.770
C -2.160 1.194 -3.240
C -0.773 1.825 -3.307
H 2.120 -1.235 -1.617
H -0.188 -1.930 2.221
H -0.359 1.870 -4.313
O -1.572 -1.753 -1.455
C 0.061 1.573 3.718
H 0.288 1.197 4.714
H 2.004 -3.133 1.569
O 2.285 -2.916 -0.467
C 0.135 -2.794 0.528
O -0.540 -2.701 1.755
H 1.363 0.453 0.077
H -2.657 1.832 -1.242
H -0.990 1.380 3.503
H -3.065 0.139 -1.544
H 0.949 1.424 -1.995
C 1.119 -0.436 0.675
H 1.489 -4.511 0.580
C 0.433 -1.472 -0.214
C 0.918 0.994 2.593
H 0.965 -2.528 -2.027
H -0.432 3.741 3.477
C 1.474 -2.012 -1.208
C -0.792 -0.957 -0.979
H -2.944 1.828 -3.650
H -0.606 0.200 1.576
C 0.402 3.046 3.458
H 2.067 -0.848 1.024
H -0.497 -3.389 -0.129
H 1.918 0.702 2.910
C 0.054 0.934 -2.378
N 0.332 -0.074 1.854
C 1.526 -3.424 0.630
H -0.810 2.842 -2.911
H -0.683 1.094 -0.339
C -2.336 0.920 -1.747
H 1.207 3.419 4.085
H 0.372 0.046 -2.928

Rotational constants (GHz): 0.357, 0.297, 0.197

**O=C(C1CCCC1)[C@]1(CN[C@@H]2CCS2)COC[C@@H]1O, C14H23NO3S**

42
C14H23NO3S
N 0.662 1.767 0.008
H -0.068 4.584 3.055
H 2.443 0.942 0.830
O -0.158 -0.226 2.840
C 0.933 -2.362 2.299
C -0.411 -0.876 -1.563
H 0.524 5.636 1.749
H -2.367 -0.003 -1.332
H 0.066 1.813 1.983
H -0.953 -0.504 2.363
H 1.567 -2.681 3.126
H 2.074 0.515 -0.833
O -1.374 -1.040 0.597
H -1.645 -0.988 -4.123
C 1.623 0.679 0.146
H -0.382 -3.070 -1.223
H -0.078 -2.739 2.455
H -0.337 4.134 0.046
O 1.435 -2.894 1.070
C -0.447 3.743 1.058
C -2.214 -1.071 -3.194
C 0.988 -0.631 0.623
C -0.572 -2.359 -2.027
C 0.909 -0.831 2.155
C 0.340 4.609 2.049
H -2.119 -3.269 -3.281
H 2.936 -1.552 0.548
H 0.510 -0.463 -1.968
H 0.147 -2.560 -2.822
S 1.816 3.527 1.927
H 1.818 -0.405 2.584
H -3.257 -0.857 -3.421
C -1.996 -2.447 -2.577
C -0.364 -0.836 -0.054
H -2.699 -2.594 -1.756
C 0.414 2.492 1.208
H -1.507 3.605 1.270
C -1.639 -0.134 -2.131
C 1.901 -1.812 0.288
H 0.983 2.413 -0.703
H -1.374 0.851 -2.511
H 1.872 -2.106 -0.760

Rotational constants (GHz): 0.501, 0.239, 0.188

**C=Cc1cc2c(cn1)[C@](Br)(S(C)(=O)=O)[C@]2(C(N)=O)C(C)(C)C, C15H19BrN2O3S**

41
C15H19BrN2O3S
S -1.709 2.036 1.416
H 2.100 2.642 0.740
H 2.023 3.166 -0.944
H -3.400 -1.103 0.819
N 2.243 -1.341 1.464
H 2.923 -1.584 2.164
H -0.778 1.580 -1.539
C -0.116 -0.917 -0.073
H -0.324 -4.154 -2.420
H 0.209 3.095 2.285
N -2.408 -2.386 -0.468
C 1.821 -0.052 1.451
H -1.028 2.791 3.545
H 2.815 1.170 -2.038
O 2.347 0.820 2.114
H 0.605 2.015 -2.537
H 1.663 -2.070 1.092
C -0.704 0.524 1.354
O -2.955 1.637 1.996
C -0.851 3.110 2.525
H 0.564 3.197 0.026
O -1.712 2.638 0.117
H 0.172 0.321 -2.343
H -2.301 -5.506 -2.830
C -0.046 -2.013 -0.911
C 0.224 1.279 -1.827
C -2.454 -1.334 0.349
C -1.265 -3.903 -1.947
C 1.188 1.224 -0.637
C 2.501 0.614 -1.154
C 1.482 2.645 -0.153
Br -0.556 -0.055 3.229
H 3.299 0.675 -0.416
C -1.249 -2.723 -1.071
H -3.292 -4.403 -1.710
C -2.349 -4.649 -2.176
H 2.376 -0.430 -1.446
H 0.846 -2.324 -1.437
H -1.273 4.095 2.339
C -1.301 -0.592 0.553
C 0.667 0.264 0.497

Rotational constants (GHz): 0.301, 0.200, 0.181

**NC/C=C/[C@H](O)F, C4H8FNO**

15
C4H8FNO
H 0.518 -0.677 -1.569
O 0.622 -2.201 1.425
C -0.898 1.385 -0.457
F 1.984 -2.351 -0.376
C 0.676 -2.140 0.054
H 0.653 2.514 0.245
H -0.764 -0.103 1.157
C 0.232 -0.837 -0.536
C -0.476 0.075 0.127
H -1.986 1.461 -0.414
H 0.097 -2.985 -0.316
H -0.719 3.363 0.045
H 1.021 -1.399 1.776
H -0.608 1.423 -1.513
N -0.352 2.473 0.353

Rotational constants (GHz): 6.113, 1.128, 1.067

**NC/C=C\[C@H](O)F, C4H8FNO**

15
C4H8FNO
C -1.721 0.395 -0.438
C 1.261 0.109 0.696
H 2.346 0.207 0.772
N 0.812 -1.285 0.855
F -2.356 -0.502 -1.314
H -0.560 1.159 -2.103
O -1.651 -0.138 0.810
C -0.425 0.759 -1.106
H 1.184 -1.682 1.708
H 1.615 1.002 -1.288
H 1.146 -1.850 0.086
H -2.379 1.262 -0.392
H 0.819 0.685 1.508
H -0.911 -0.782 0.841
C 0.821 0.662 -0.634

Rotational constants (GHz): 4.287, 1.878, 1.564